# Bond strengths, calculated (gas phase, 298.15 K, ±0.5 kcal/mol)

## CSN1CCC(S)C1

bond,radicals formed,bond dissociation enthalpy (kcal/mol)
C-H,CSN1C[CH]C(S)C1 + hydrogen atom ([H]),96.0
C-H,[CH2]SN1CCC(S)C1 + hydrogen atom ([H]),94.2
C-H,CSN1CC[C](S)C1 + hydrogen atom ([H]),92.1
C-H,CSN1[CH]CC(S)C1 + hydrogen atom ([H]),90.1
C-H,CSN1[CH]C(S)CC1 + hydrogen atom ([H]),87.4
S-H,CSN1CCC([S])C1 + hydrogen atom ([H]),86.7
C-S,CSN1C[CH]CC1 + sulfanyl radical ([SH]),71.4
N-S,C[S] + SC1CC[N]C1,58.0
C-S,methyl radical ([CH3]) + [S]N1CCC(S)C1,55.5

## c1ncc(C2CC2)s1

bond,radicals formed,bond dissociation enthalpy (kcal/mol)
C-C,[c]1cncs1 + [CH]1CC1,118.2
C-H,[c]1ncsc1C1CC1 + hydrogen atom ([H]),114.3
C-H,[c]1ncc(C2CC2)s1 + hydrogen atom ([H]),110.7
C-H,[CH]1CC1c1cncs1 + hydrogen atom ([H]),109.0
C-H,c1ncc([C]2CC2)s1 + hydrogen atom ([H]),95.9

## Nc1nc(Cl)c[nH]1

bond,radicals formed,bond dissociation enthalpy (kcal/mol)
C-H,Nc1nc(Cl)[c][nH]1 + hydrogen atom ([H]),118.2
C-N,amino radical ([NH2]) + Clc1c[nH][c]n1,111.0
C-Cl,Nc1n[c]c[nH]1 + chlorine atom ([Cl]),100.5
N-H,[NH]c1nc(Cl)c[nH]1 + hydrogen atom ([H]),83.5
N-H,NC1=NC(Cl)=C[N]1 + hydrogen atom ([H]),77.8

## O=CNC(=S)NCF

bond,radicals formed,bond dissociation enthalpy (kcal/mol)
C-F,[CH2]NC(=S)NC=O + fluorine atom ([F]),105.7
C-N,[NH]C=O + FCN[C]=S,101.0
N-H,O=CNC(=S)[N]CF + hydrogen atom ([H]),98.7
C-H,O=CNC(=S)N[CH]F + hydrogen atom ([H]),97.0
C-H,O=[C]NC(=S)NCF + hydrogen atom ([H]),96.0
C-N,O=CN[C]=S + [NH]CF,94.5
N-H,O=C[N]C(=S)NCF + hydrogen atom ([H]),93.9
C-N,formyl radical ([CH]=O) + [NH]C(=S)NCF,89.6
C-N,[NH]C(=S)NC=O + [CH2]F,86.3

## ClC=CC1CC1

bond,radicals formed,bond dissociation enthalpy (kcal/mol)
C-C,[CH]=CCl + [CH]1CC1,112.6
C-H,ClC=CC1[CH]C1 + hydrogen atom ([H]),110.1
C-H,Cl[C]=CC1CC1 + hydrogen atom ([H]),109.7
C-H,ClC=[C]C1CC1 + hydrogen atom ([H]),107.8
C-Cl,chlorine atom ([Cl]) + [CH]=CC1CC1,96.0
C-H,ClC=C[C]1CC1 + hydrogen atom ([H]),95.3

## O=C1CCC(CO)N1

bond,radicals formed,bond dissociation enthalpy (kcal/mol)
N-H,O=C1CCC(CO)[N]1 + hydrogen atom ([H]),107.6
O-H,[O]CC1CCC(=O)N1 + hydrogen atom ([H]),105.9
C-H,O=C1C[CH]C(CO)N1 + hydrogen atom ([H]),98.2
C-H,O=C1CCC([CH]O)N1 + hydrogen atom ([H]),95.8
C-O,[CH2]C1CCC(=O)N1 + hydroxyl radical ([OH]),95.0
C-H,O=C1[CH]CC(CO)N1 + hydrogen atom ([H]),94.7
C-H,O=C1CC[C](CO)N1 + hydrogen atom ([H]),92.2
C-C,O=C1CC[CH]N1 + [CH2]O,81.8